Electron affinities of radicals (calculated, gas phase, 298.15 K, ±0.03 eV)

radical: anion; electron affinity (eV)
CC(C)c1cc(C(=O)O)cc(C[NH])n1: CC(C)c1cc(C(=O)O)cc(C[NH-])n1; 1.363
CC(C)c1cc(C([O])=O)cc(CN)n1: CC(C)c1cc(C(=O)[O-])cc(CN)n1; 3.944
CC(C)c1cc(C([O])=O)cc(C=O)n1: CC(C)c1cc(C(=O)[O-])cc(C=O)n1; 4.106